Conformers, computed (isolated molecules, atoms numbered as in the SMILES, hydrogens last, ±0.4 kJ/mol)

CO[C@@H]1OCC[C@@](Br)(B(O)O)[C@@H]1C(F)(F)F

| conformer | shape | relative energy (kJ/mol) |
| --- | --- | --- |
| 1 | C1-O2-C3-O4 -66°; C6-C7-B9-O10 158°; C7-B9-O10-H25 175°; C7-B9-O11-H26 -175°; C7-C12-C13-F14 -43°; O2 on C3 equatorial; Br8 on C7 equatorial; B9 on C7 axial; C13 on C12 axial | 0.00 |
| 2 | C1-O2-C3-O4 -71°; C6-C7-B9-O10 155°; C7-B9-O10-H25 177°; C7-B9-O11-H26 -176°; C7-C12-C13-F14 75° | 0.19 |

CO[C@@H]1OCC[C@@](Br)(B(O)O)[C@H]1C(F)(F)F

| conformer | shape | relative energy (kJ/mol) |
| --- | --- | --- |
| 1 | C1-O2-C3-O4 -62°; C6-C7-B9-O10 24°; C7-B9-O10-H25 180°; C7-B9-O11-H26 8°; C7-C12-C13-F14 -60°; O2 on C3 axial; Br8 on C7 axial; B9 on C7 equatorial; C13 on C12 axial | 0.00 |
| 2 | C1-O2-C3-O4 -69°; C6-C7-B9-O10 48°; C7-B9-O10-H25 179°; C7-B9-O11-H26 0°; C7-C12-C13-F14 77°; O2 on C3 equatorial; Br8 on C7 equatorial; B9 on C7 axial; C13 on C12 equatorial | 3.32 |
| 3 | C1-O2-C3-O4 -159°; C6-C7-B9-O10 -150°; C7-B9-O10-H25 9°; C7-B9-O11-H26 5°; C7-C12-C13-F14 57°; O2 on C3 axial; Br8 on C7 axial; B9 on C7 equatorial; C13 on C12 axial | 27.15 |
| 4 | C1-O2-C3-O4 -164°; C6-C7-B9-O10 -5°; C7-B9-O10-H25 -176°; C7-B9-O11-H26 179°; C7-C12-C13-F14 -47°; O2 on C3 axial; Br8 on C7 axial; B9 on C7 equatorial; C13 on C12 axial | 27.65 |

FC(F)c1cccc2ncnc(/C=C/c3csnn3)c12

| conformer | shape | relative energy (kJ/mol) |
| --- | --- | --- |
| 1 | F1-C2-C4-C5 24°; N11-C12-C13-C14 -28°; C13-C14-C15-C16 -178° | 0.00 |
| 2 | F1-C2-C4-C5 107°; N11-C12-C13-C14 21°; C13-C14-C15-C16 -178° | 6.72 |
| 3 | F1-C2-C4-C5 -106°; N11-C12-C13-C14 -20°; C13-C14-C15-C16 3° | 7.28 |
| 4 | F1-C2-C4-C5 -40°; N11-C12-C13-C14 -133°; C13-C14-C15-C16 179° | 10.35 |